Molecules in contact, computed (gas phase, best geometry found, against the relaxed molecules far apart, ±0.004 eV)

pair                                                  interaction energy (eV)
CCC(=N)O with ethanol (CCO)                           -0.535
CCCN=C=S with tetrahydrofuran (C1CCOC1)               -0.224
C[S@@](=O)/C=C/O with acetylene (C#C)                 -0.247
pyrrole (c1cc[nH]c1) with chlorobenzene (Clc1ccccc1)  -0.206
trimethylamine (CN(C)C) with chlorine (ClCl)          -0.446
C=C=CC=O with chloromethane (CCl)                     -0.167
ammonia (N) with hydrogen chloride (Cl)               -0.360
N/C=C/CCO with ethylene oxide (C1CO1)                 -0.222
O=C(F)CCCl with fluoromethane (CF)                    -0.107
benzene (c1ccccc1) with acetone (CC(C)=O)             -0.175
CC(C)C=O with hydrogen cyanide (C#N)                  -0.259
cyanide ([C-]#N) with carbon dioxide (O=C=O)          -0.339